## Tautomeric equilibria (calculated, isolated molecules, 298.15 K, ±0.3 to 0.7 kcal/mol)

{"tautomer_a": "O=CC(CCO)CC1CC1", "tautomer_b": "OC=C(CCO)CC1CC1", "delta_h_a_to_b_kcal_per_mol": 5.8, "delta_g_a_to_b_kcal_per_mol": 6.1}
{"tautomer_a": "COP(=O)(OC)OCC(=O)OCCl", "tautomer_b": "COP(=O)(OC)OC=C(O)OCCl", "delta_h_a_to_b_kcal_per_mol": 19.0, "delta_g_a_to_b_kcal_per_mol": 19.6}
{"tautomer_a": "CC(C)CNC(=O)C(C=O)CN(C)C", "tautomer_b": "CC(C)CN=C(O)C(C=O)CN(C)C", "delta_h_a_to_b_kcal_per_mol": 16.2, "delta_g_a_to_b_kcal_per_mol": 16.0}
{"tautomer_a": "CC(C)CNC(=O)C(C=O)CN(C)C", "tautomer_b": "CC(C)CN=C(O)C(=CO)CN(C)C", "delta_h_a_to_b_kcal_per_mol": 14.2, "delta_g_a_to_b_kcal_per_mol": 14.8}
{"tautomer_a": "CC(C)CNC(=O)C(C=O)CN(C)C", "tautomer_b": "CC(C)CNC(O)=C(C=O)CN(C)C", "delta_h_a_to_b_kcal_per_mol": -0.4, "delta_g_a_to_b_kcal_per_mol": 0.5}
{"tautomer_a": "CC(C)CNC(=O)C(C=O)CN(C)C", "tautomer_b": "CC(C)CNC(=O)C(=CO)CN(C)C", "delta_h_a_to_b_kcal_per_mol": -5.7, "delta_g_a_to_b_kcal_per_mol": -4.8}
{"tautomer_a": "COOC(=O)CCC(=O)O", "tautomer_b": "COOC(O)=CC=C(O)O", "delta_h_a_to_b_kcal_per_mol": 41.6, "delta_g_a_to_b_kcal_per_mol": 41.2}
{"tautomer_a": "COOC(=O)CCC(=O)O", "tautomer_b": "COOC(=O)CC=C(O)O", "delta_h_a_to_b_kcal_per_mol": 22.5, "delta_g_a_to_b_kcal_per_mol": 23.1}
{"tautomer_a": "COOC(=O)CCC(=O)O", "tautomer_b": "COOC(O)=CCC(=O)O", "delta_h_a_to_b_kcal_per_mol": 21.8, "delta_g_a_to_b_kcal_per_mol": 22.2}
{"tautomer_a": "C=C(O)CCN", "tautomer_b": "CC(=O)CCN", "delta_h_a_to_b_kcal_per_mol": -10.0, "delta_g_a_to_b_kcal_per_mol": -11.3}
{"tautomer_a": "C=C(O)CCN", "tautomer_b": "CC(O)=CCN", "delta_h_a_to_b_kcal_per_mol": -2.7, "delta_g_a_to_b_kcal_per_mol": -3.0}
{"tautomer_a": "O=C1CC(C(F)(F)F)CCN1C(F)(F)F", "tautomer_b": "OC1=CC(C(F)(F)F)CCN1C(F)(F)F", "delta_h_a_to_b_kcal_per_mol": 18.5, "delta_g_a_to_b_kcal_per_mol": 18.6}
{"tautomer_a": "COc1ccc(N)s1", "tautomer_b": "COC1=CCC(=N)S1", "delta_h_a_to_b_kcal_per_mol": 3.8, "delta_g_a_to_b_kcal_per_mol": 4.0}
{"tautomer_a": "C#CCNS(=O)(=O)CC(N)=O", "tautomer_b": "C#CCNS(=O)(=O)CC(=N)O", "delta_h_a_to_b_kcal_per_mol": 14.4, "delta_g_a_to_b_kcal_per_mol": 14.1}
{"tautomer_a": "C#CCNS(=O)(=O)CC(N)=O", "tautomer_b": "C#CCNS(=O)(=O)C=C(N)O", "delta_h_a_to_b_kcal_per_mol": 13.7, "delta_g_a_to_b_kcal_per_mol": 13.8}
{"tautomer_a": "CC(=O)OC(C)(N)C#N", "tautomer_b": "C=C(O)OC(C)(N)C#N", "delta_h_a_to_b_kcal_per_mol": 26.7, "delta_g_a_to_b_kcal_per_mol": 27.3}
{"tautomer_a": "CCCOC(=O)CCc1ccccc1", "tautomer_b": "CCCOC(O)=CCc1ccccc1", "delta_h_a_to_b_kcal_per_mol": 26.2, "delta_g_a_to_b_kcal_per_mol": 25.8}
{"tautomer_a": "CCNC(=O)c1cccc(S(C)(=O)=O)c1", "tautomer_b": "CCN=C(O)c1cccc(S(C)(=O)=O)c1", "delta_h_a_to_b_kcal_per_mol": 13.9, "delta_g_a_to_b_kcal_per_mol": 14.0}
{"tautomer_a": "CN1CCOC(C=O)C1", "tautomer_b": "CN1CCOC(=CO)C1", "delta_h_a_to_b_kcal_per_mol": 5.7, "delta_g_a_to_b_kcal_per_mol": 6.2}